Conformers, computed (gas phase, atoms numbered as in the SMILES, hydrogens last, from a machine-learned potential, ±0.1 kcal/mol):

NC(=O)CC(=O)C(N)=O:

{"conformer": "1", "shape": "H10-N1-C2-O3 -2°; N1-C2-C4-C5 -72°; C2-C4-C5-O6 -99°; C4-C5-C7-N8 178°; C5-C7-N8-H14 -180°; hydrogen bond N1-H···O9 2.04 Å", "delta_e_kcal_per_mol": 0.00}
{"conformer": "2", "shape": "H10-N1-C2-O3 -7°; N1-C2-C4-C5 -25°; C2-C4-C5-O6 15°; C4-C5-C7-N8 -180°; C5-C7-N8-H14 179°; hydrogen bond N1-H···O6 2.00 Å", "delta_e_kcal_per_mol": 1.72}
{"conformer": "3", "shape": "H10-N1-C2-O3 -12°; N1-C2-C4-C5 -138°; C2-C4-C5-O6 -120°; C4-C5-C7-N8 -174°; C5-C7-N8-H14 180°", "delta_e_kcal_per_mol": 1.75}

NC(=O)CC(=O)CC(=O)O:

{"conformer": "1", "shape": "H11-N1-C2-O3 166°; N1-C2-C4-C5 42°; C2-C4-C5-O6 -38°; C4-C5-C7-C8 64°; C5-C7-C8-O9 2°; hydrogen bond N1-H···O6 2.03 Å", "delta_e_kcal_per_mol": 0.00}
{"conformer": "2", "shape": "H11-N1-C2-O3 9°; N1-C2-C4-C5 152°; C2-C4-C5-O6 149°; C4-C5-C7-C8 -47°; C5-C7-C8-O9 9°", "delta_e_kcal_per_mol": 0.14}
{"conformer": "3", "shape": "H11-N1-C2-O3 -176°; N1-C2-C4-C5 -122°; C2-C4-C5-O6 109°; C4-C5-C7-C8 -68°; C5-C7-C8-O9 12°", "delta_e_kcal_per_mol": 0.16}
{"conformer": "4", "shape": "H11-N1-C2-O3 2°; N1-C2-C4-C5 -134°; C2-C4-C5-O6 128°; C4-C5-C7-C8 -46°; C5-C7-C8-O9 -12°", "delta_e_kcal_per_mol": 0.20}
{"conformer": "5", "shape": "H11-N1-C2-O3 -173°; N1-C2-C4-C5 -17°; C2-C4-C5-O6 18°; C4-C5-C7-C8 79°; C5-C7-C8-O9 -4°; hydrogen bond N1-H···O6 1.96 Å", "delta_e_kcal_per_mol": 0.45}